# Computed bond strengths of CN(C)C1(N=Cc2c[nH]cn2)CCC1Cl (gas phase, 298.15 K, ±0.6 kcal/mol)

| bond | radicals formed | bond dissociation enthalpy (kcal/mol) |
| --- | --- | --- |
| C-H | CN(C)C1(N=Cc2[c][nH]cn2)CCC1Cl + [H] | 121.7 |
| C-H | CN(C)C1(N=Cc2c[nH][c]n2)CCC1Cl + [H] | 117.1 |
| C-C | [CH]=NC1(N(C)C)CCC1Cl + [c]1c[nH]cn1 | 110.4 |
| C-H | CN(C)C1(N=Cc2c[nH]cn2)C[CH]C1Cl + [H] | 101.4 |
| C-H | CN(C)C1(N=Cc2c[nH]cn2)[CH]CC1Cl + [H] | 101.3 |
| C-H | CN(C)C1(N=Cc2c[nH]cn2)CC[C]1Cl + [H] | 98.4 |
| C-H | CN(C)C1(N=[C]c2c[nH]cn2)CCC1Cl + [H] | 96.8 |
| N-H | CN(C)C1(N=CC2=C[N]C=N2)CCC1Cl + [H] | 94.2 |
| C-H | [CH2]N(C)C1(N=Cc2c[nH]cn2)CCC1Cl + [H] | 94.1 |
| C-Cl | CN(C)C1(N=Cc2c[nH]cn2)[CH]CC1 + [Cl] | 86.7 |
| C-N | [CH3] + C[N]C1(N=Cc2c[nH]cn2)CCC1Cl | 79.2 |
| C-N | CN(C)[C]1CCC1Cl + [N]=Cc1c[nH]cn1 | 68.9 |
| C-N | C[N]C + ClC1CC[C]1N=Cc1c[nH]cn1 | 64.8 |